# Conformers of O=C(O)[C@@H]1CC[C@@H](C(F)(F)F)CC1 (calculated, isolated molecules, atoms numbered as in the SMILES, hydrogens last, machine-learned potential, ±0.4 kJ/mol)

conformer	shape	relative energy (kJ/mol)
1	O1-C2-O3-H14 -1°; O1-C2-C4-C5 108°; C6-C7-C8-F9 -178°; C2 on C4 equatorial; C8 on C7 equatorial	0.00
2	O1-C2-O3-H14 0°; O1-C2-C4-C5 -119°; C6-C7-C8-F9 62°; C2 on C4 equatorial; C8 on C7 equatorial	3.06
3	O1-C2-O3-H14 -1°; O1-C2-C4-C5 110°; C6-C7-C8-F9 -173°	21.64
4	O1-C2-O3-H14 179°; O1-C2-C4-C5 102°; C6-C7-C8-F9 -58°; C2 on C4 equatorial; C8 on C7 equatorial	21.97
5	O1-C2-O3-H14 0°; O1-C2-C4-C5 -100°; C6-C7-C8-F9 -54°	26.15